Conformers of CSC[C@@H](C)n1nnc(C(=O)O[C@@]2(C)CCCCS2)n1, calculated (isolated molecules, atoms numbered as in the SMILES, hydrogens last, from a machine-learned potential, ±0.4 kJ/mol):

conformer: shape | ΔE (kJ/mol)
1: C1-S2-C3-C4 82°; S2-C3-C4-C5 173°; C3-C4-N6-N7 -63°; N8-C9-C10-O11 8°; C9-C10-O12-C13 -172°; O12 on C13 axial; C14 on C13 equatorial | 0.0
2: C1-S2-C3-C4 -82°; S2-C3-C4-C5 -57°; C3-C4-N6-N7 -115°; N8-C9-C10-O11 -176°; C9-C10-O12-C13 -175°; O12 on C13 axial; C14 on C13 equatorial | 0.1
3: C1-S2-C3-C4 -96°; S2-C3-C4-C5 63°; C3-C4-N6-N7 119°; N8-C9-C10-O11 169°; C9-C10-O12-C13 171°; O12 on C13 axial; C14 on C13 equatorial | 2.6
4: C1-S2-C3-C4 -97°; S2-C3-C4-C5 64°; C3-C4-N6-N7 115°; N8-C9-C10-O11 14°; C9-C10-O12-C13 -174°; O12 on C13 axial; C14 on C13 equatorial | 4.6
5: C1-S2-C3-C4 75°; S2-C3-C4-C5 68°; C3-C4-N6-N7 107°; N8-C9-C10-O11 174°; C9-C10-O12-C13 179°; O12 on C13 equatorial; C14 on C13 axial | 18.8